# Computed conformers of O=C(O)Cc1nc(CO)nc(/N=N/c2cnc[nH]2)c1C(=O)CCO (isolated molecules, atoms numbered as in the SMILES, hydrogens last, ±0.4 kJ/mol)

conformer: shape, relative energy (kJ/mol)
1: O1-C2-O3-H25 0°; O1-C2-C4-C5 15°; C2-C4-C5-N6 117°; N6-C7-C8-O9 -3°; C7-C8-O9-H30 4°; hydrogen bond O9-H···N6 2.03 Å; hydrogen bond N18-H···O24 1.90 Å, 0.0
2: O1-C2-O3-H25 0°; O1-C2-C4-C5 9°; C2-C4-C5-N6 118°; N6-C7-C8-O9 -178°; C7-C8-O9-H30 -4°; hydrogen bond O9-H···N10 2.02 Å; hydrogen bond N18-H···O24 1.90 Å, 3.6
3: O1-C2-O3-H25 -17°; O1-C2-C4-C5 34°; C2-C4-C5-N6 -130°; N6-C7-C8-O9 179°; C7-C8-O9-H30 2°; hydrogen bond O3-H···O24 2.06 Å; hydrogen bond O9-H···N10 2.03 Å; hydrogen bond O24-H···O1 2.08 Å, 24.2
4: O1-C2-O3-H25 -1°; O1-C2-C4-C5 -12°; C2-C4-C5-N6 -119°; N6-C7-C8-O9 180°; C7-C8-O9-H30 0°; hydrogen bond O9-H···N10 2.02 Å, 29.5
5: O1-C2-O3-H25 1°; O1-C2-C4-C5 12°; C2-C4-C5-N6 118°; N6-C7-C8-O9 0°; C7-C8-O9-H30 -1°; hydrogen bond O9-H···N6 2.03 Å, 39.2